**Conformers (calculated, isolated molecules, atoms numbered as in the SMILES, hydrogens last, ±0.1 kcal/mol)**

**OC[C@]1(B(O)O)C[C@H]2CCN[C@H]2C1**

conformer: shape | ΔE (kcal/mol)
- 1: H14-O1-C2-C3 177°; O1-C2-C3-B4 56°; C2-C3-B4-O5 155°; C3-B4-O5-H17 176°; C3-B4-O6-H18 -1°; hydrogen bond O6-H···O1 1.90 Å | 0.00
- 2: H14-O1-C2-C3 174°; O1-C2-C3-B4 -63°; C2-C3-B4-O5 -110°; C3-B4-O5-H17 174°; C3-B4-O6-H18 -8°; hydrogen bond O6-H···O1 2.10 Å | 0.01
- 3: H14-O1-C2-C3 -177°; O1-C2-C3-B4 58°; C2-C3-B4-O5 -109°; C3-B4-O5-H17 176°; C3-B4-O6-H18 -177° | 4.34
- 4: H14-O1-C2-C3 178°; O1-C2-C3-B4 178°; C2-C3-B4-O5 5°; C3-B4-O5-H17 179°; C3-B4-O6-H18 -177° | 7.97

**OC[C@]1(B(O)O)C[C@@H]2CCN[C@H]2C1**

- 1: H14-O1-C2-C3 -178°; O1-C2-C3-B4 -53°; C2-C3-B4-O5 -153°; C3-B4-O5-H17 -176°; C3-B4-O6-H18 -1°; hydrogen bond O6-H···O1 1.88 Å | 0.00
- 2: H14-O1-C2-C3 -57°; O1-C2-C3-B4 -49°; C2-C3-B4-O5 -68°; C3-B4-O5-H17 176°; C3-B4-O6-H18 -177° | 5.97
- 3: H14-O1-C2-C3 -61°; O1-C2-C3-B4 -49°; C2-C3-B4-O5 116°; C3-B4-O5-H17 -178°; C3-B4-O6-H18 176° | 6.11
- 4: H14-O1-C2-C3 61°; O1-C2-C3-B4 60°; C2-C3-B4-O5 -126°; C3-B4-O5-H17 -179°; C3-B4-O6-H18 -180° | 6.33
- 5: H14-O1-C2-C3 -180°; O1-C2-C3-B4 -179°; C2-C3-B4-O5 172°; C3-B4-O5-H17 176°; C3-B4-O6-H18 -178° | 6.50

**OC[C@]1(B(O)O)C[C@@H]2CCN[C@@H]2C1**

- 1: H14-O1-C2-C3 -179°; O1-C2-C3-B4 57°; C2-C3-B4-O5 -35°; C3-B4-O5-H17 2°; C3-B4-O6-H18 178°; hydrogen bond O5-H···O1 1.88 Å | 0.00
- 2: H14-O1-C2-C3 177°; O1-C2-C3-B4 -60°; C2-C3-B4-O5 -141°; C3-B4-O5-H17 2°; C3-B4-O6-H18 -4°; hydrogen bond O6-H···O1 1.90 Å | 2.51
- 3: H14-O1-C2-C3 60°; O1-C2-C3-B4 54°; C2-C3-B4-O5 65°; C3-B4-O5-H17 -176°; C3-B4-O6-H18 178° | 5.25
- 4: H14-O1-C2-C3 -61°; O1-C2-C3-B4 -55°; C2-C3-B4-O5 -63°; C3-B4-O5-H17 177°; C3-B4-O6-H18 -179° | 5.85
- 5: H14-O1-C2-C3 58°; O1-C2-C3-B4 53°; C2-C3-B4-O5 66°; C3-B4-O5-H17 -176°; C3-B4-O6-H18 177° | 6.32

**OC[C@]1(B(O)O)CC[C@H](CO[C@H]2Cc3ccccc3N2)C1**

- 1: H22-O1-C2-C3 180°; O1-C2-C3-B4 58°; C2-C3-B4-O5 -36°; C3-B4-O5-H25 3°; C3-B4-O6-H26 178°; hydrogen bond O5-H···O1 1.89 Å | 0.00
- 2: H22-O1-C2-C3 69°; O1-C2-C3-B4 51°; C2-C3-B4-O5 -22°; C3-B4-O5-H25 -1°; C3-B4-O6-H26 177°; hydrogen bond O5-H···O1 1.90 Å | 0.33
- 3: H22-O1-C2-C3 178°; O1-C2-C3-B4 177°; C2-C3-B4-O5 178°; C3-B4-O5-H25 -179°; C3-B4-O6-H26 179° | 6.64
- 4: H22-O1-C2-C3 178°; O1-C2-C3-B4 179°; C2-C3-B4-O5 -169°; C3-B4-O5-H25 -176°; C3-B4-O6-H26 178° | 6.68
- 5: H22-O1-C2-C3 -62°; O1-C2-C3-B4 -176°; C2-C3-B4-O5 13°; C3-B4-O5-H25 177°; C3-B4-O6-H26 -176° | 7.48

**OC[C@]1(B(O)O)CC[C@H](CO[C@@H]2Cc3ccccc3N2)C1**

- 1: H22-O1-C2-C3 179°; O1-C2-C3-B4 54°; C2-C3-B4-O5 152°; C3-B4-O5-H25 176°; C3-B4-O6-H26 2°; hydrogen bond O6-H···O1 1.88 Å | 0.00
- 2: H22-O1-C2-C3 178°; O1-C2-C3-B4 57°; C2-C3-B4-O5 -30°; C3-B4-O5-H25 0°; C3-B4-O6-H26 176°; hydrogen bond O5-H···O1 1.89 Å | 1.63
- 3: H22-O1-C2-C3 -175°; O1-C2-C3-B4 61°; C2-C3-B4-O5 -41°; C3-B4-O5-H25 4°; C3-B4-O6-H26 -2°; hydrogen bond O5-H···O1 1.91 Å | 3.36
- 4: H22-O1-C2-C3 66°; O1-C2-C3-B4 -62°; C2-C3-B4-O5 -178°; C3-B4-O5-H25 0°; C3-B4-O6-H26 179°; hydrogen bond O1-H···O6 2.14 Å | 4.17
- 5: H22-O1-C2-C3 -179°; O1-C2-C3-B4 179°; C2-C3-B4-O5 8°; C3-B4-O5-H25 178°; C3-B4-O6-H26 -177° | 6.78

**OC[C@]1(B(O)O)CC[C@@H](CO[C@H]2Cc3ccccc3N2)C1**

- 1: H22-O1-C2-C3 -76°; O1-C2-C3-B4 -63°; C2-C3-B4-O5 -121°; C3-B4-O5-H25 -179°; C3-B4-O6-H26 -11°; hydrogen bond O6-H···O1 1.99 Å; hydrogen bond N20-H···O6 2.29 Å | 0.00
- 2: H22-O1-C2-C3 66°; O1-C2-C3-B4 56°; C2-C3-B4-O5 -26°; C3-B4-O5-H25 0°; C3-B4-O6-H26 176°; hydrogen bond O5-H···O1 1.92 Å | 4.42
- 3: H22-O1-C2-C3 -174°; O1-C2-C3-B4 62°; C2-C3-B4-O5 43°; C3-B4-O5-H25 179°; C3-B4-O6-H26 -177° | 10.63
- 4: H22-O1-C2-C3 -173°; O1-C2-C3-B4 61°; C2-C3-B4-O5 -138°; C3-B4-O5-H25 -177°; C3-B4-O6-H26 179° | 10.64